## Tautomeric equilibria, computed (gas phase, 298.15 K, from a machine-learned potential, ±0.5 kcal/mol)

tautomer A,tautomer B,ΔH (A to B) (kcal/mol),ΔG (A to B) (kcal/mol),B at equilibrium (%)
C#CC=C(O)N(C)CC(C)C,C#CCC(=O)N(C)CC(C)C,-13.7,-14.0,>99
C#CC=C(O)N(C)CC(=N)O,C#CCC(=O)N(C)CC(N)=O,-27.0,-27.4,>99
C#CC=C(O)N(C)C=C(N)O,C#CCC(=O)N(C)CC(N)=O,-35.7,-35.7,>99
C#CC=C(O)N(C)CC(N)=O,C#CCC(=O)N(C)CC(N)=O,-15.2,-15.3,>99
C#CCC(=O)N(C)C=C(N)O,C#CCC(=O)N(C)CC(N)=O,-21.4,-21.7,>99
C#CC=C(O)N(C)C=CO,C#CCC(=O)N(C)CC=O,-19.7,-20.4,>99
C#CC=C(O)N(C)CC=O,C#CCC(=O)N(C)CC=O,-15.0,-15.3,>99
C#CCC(=O)N(C)C=CO,C#CCC(=O)N(C)CC=O,-8.4,-9.0,>99
C#CC=C(O)N(C)CCC,C#CCC(=O)N(C)CCC,-13.7,-14.0,>99
C#CC=C(O)N(C)CCc1ccccc1,C#CCC(=O)N(C)CCc1ccccc1,-14.2,-14.5,>99
C#CC=C(O)N(C)CF,C#CCC(=O)N(C)CF,-13.7,-14.2,>99